**Geometry and vibrations, computed (gas phase, Å, at the energy minimum)**

N#CCC(=O)OC(=O)CC(=O)O, C6H5NO5

17
N#CCC(=O)OC(=O)CC(=O)O
H 0.896 1.876 -2.841
C -0.255 -0.184 1.165
H 2.114 -0.415 -0.467
C -1.602 0.315 1.624
H -2.138 -0.499 2.109
C -1.497 1.459 2.521
O -0.440 -1.346 0.471
H 1.847 -1.284 -1.977
C 0.622 0.437 -1.686
H -2.162 0.589 0.729
C 0.483 -1.791 -0.462
O 0.510 -2.954 -0.709
N -1.441 2.365 3.235
C 1.351 -0.772 -1.158
O 1.396 1.101 -2.554
O 0.805 0.314 1.386
O -0.489 0.790 -1.385

Vibrational wavenumbers, cm⁻¹: 26, 37, 68, 92, 100, 132, 205, 243, 306, 344, 355, 409, 451, 504, 547, 551, 606, 666, 704, 766, 831, 922, 929, 955, 984, 1010, 1151, 1166, 1188, 1240, 1263, 1313, 1379, 1422, 1442, 1448, 1814, 1842, 1856, 2315, 3078, 3090, 3127, 3154, 3764
Zero-point energy: 3.087 eV
Entropy at 298.15 K (vibrations below 60 cm^-1 counted as 60): 455.2 J/(mol K)
Rotational constants (GHz): 1.428, 0.653, 0.508

CO[C@H]1CN[C@H](C(=O)C/C=N/O)N1, C7H13N3O3

26
CO[C@H]1CN[C@H](C(=O)C/C=N/O)N1
H 0.758 -1.792 -1.227
N -1.449 -0.368 -0.268
H -1.515 -0.940 0.566
H -3.667 -0.054 -1.466
H 3.385 2.313 4.907
H -0.530 1.543 -0.083
C -0.267 0.485 -0.170
O -2.013 -0.664 -2.553
N 2.704 1.789 3.255
C -3.410 -0.660 -2.334
H 2.545 0.517 0.449
C -1.296 -1.187 -1.459
H -1.628 -2.209 -1.250
O 3.262 1.455 4.497
H 0.383 -1.208 -2.864
C 1.867 0.894 1.220
H -3.781 -1.678 -2.182
C 2.457 0.740 2.578
N 0.533 0.291 -1.379
H 2.661 -0.247 2.981
C 0.573 0.130 1.060
H 1.707 1.949 0.995
H -3.868 -0.243 -3.226
O 0.214 -0.719 1.845
H 0.194 0.931 -2.085
C 0.182 -1.069 -1.806

Vibrational wavenumbers, cm⁻¹: 19, 34, 53, 84, 100, 123, 148, 193, 225, 254, 311, 334, 349, 356, 400, 428, 540, 554, 600, 657, 749, 759, 803, 846, 882, 905, 928, 962, 974, 985, 1002, 1028, 1053, 1103, 1127, 1139, 1151, 1159, 1186, 1201, 1226, 1244, 1280, 1311, 1324, 1343, 1362, 1372, 1392, 1437, 1447, 1458, 1472, 1494, 1496, 1501, 1526, 1708, 1772, 3006, 3029, 3041, 3050, 3059, 3088, 3105, 3147, 3148, 3151, 3523, 3532, 3846
Zero-point energy: 5.864 eV
Entropy at 298.15 K (vibrations below 60 cm^-1 counted as 60): 488.0 J/(mol K)
Rotational constants (GHz): 2.790, 0.294, 0.285